Torsional energies of C#CCC1C=CNC=C1, calculated (gas phase, the rest relaxed at each angle, atoms numbered as in the SMILES, hydrogens last, from a machine-learned potential, ±0.4 kJ/mol)

| C2-C3-C4-C5 angle (degrees) | torsional energy (kJ/mol) |
| --- | --- |
| 0 | 21 |
| 30 | 10 |
| 60 | 0 |
| 90 | 7 |
| 120 | 14 |
| 150 | 6 |
| 180 | 0 |
| 210 | 6 |
| 240 | 14 |
| 270 | 7 |
| 300 | 0 |
| 330 | 10 |